## Calculated bonds broken and formed (isolated molecules, 298.15 K, bond dissociation enthalpies in kcal/mol, ±0.5 kcal/mol)

O=C(Br)C1CC1 + ClCl -> Cl + O=C(Br)C1(Cl)CC1; broken H-C in O=C(Br)C1CC1 106.7, Cl-Cl in ClCl 57.8; formed H-Cl in Cl 103.0, C-Cl in O=C(Br)C1(Cl)CC1 84.8; ΔH 164.5 - 187.8 = -23.3 kcal/mol